**Geometry, calculated (isolated molecules, Å, at the energy minimum)**

COC(=O)[C@]12C[C@@H]([C@H](O)c3cnccn3)CC[C@H]1COCN2, C15H21N3O4

43
COC(=O)[C@]12C[C@@H]([C@H](O)c3cnccn3)CC[C@H]1COCN2 C15H21N3O4
C 3.918 -1.911 1.053
O 2.899 -0.901 1.083
C 1.661 -1.357 0.862
O 1.407 -2.521 0.675
C 0.610 -0.241 0.784
C 0.690 0.274 -0.663
C -0.110 1.546 -0.974
C -1.615 1.354 -1.240
O -2.399 1.088 -0.104
C -1.837 0.319 -2.327
C -2.687 -0.773 -2.142
N -2.868 -1.706 -3.080
C -2.198 -1.529 -4.218
C -1.369 -0.432 -4.417
N -1.179 0.493 -3.478
C 0.172 2.619 0.079
C 0.018 2.122 1.513
C 0.870 0.886 1.799
C 0.598 0.360 3.201
O -0.718 -0.162 3.299
C -0.871 -1.245 2.430
N -0.716 -0.812 1.039
H 4.852 -1.386 1.220
H 3.743 -2.644 1.835
H 3.921 -2.410 0.088
H 0.407 -0.539 -1.337
H 1.742 0.493 -0.863
H 0.276 1.901 -1.931
H -1.975 2.308 -1.636
H -1.934 0.395 0.408
H -3.235 -0.882 -1.218
H -2.328 -2.276 -4.990
H -0.843 -0.298 -5.353
H 1.200 2.969 -0.062
H -0.481 3.476 -0.088
H 0.330 2.909 2.204
H -1.026 1.908 1.726
H 1.926 1.155 1.727
H 0.667 1.160 3.936
H 1.320 -0.424 3.468
H -0.142 -2.027 2.685
H -1.879 -1.630 2.561
H -0.818 -1.631 0.446

Rotational constants (GHz): 0.446, 0.213, 0.190

COC(=O)[C@]12C[C@@H]([C@H](O)c3cnccn3)CC[C@@H]1COCN2, C15H21N3O4

43
COC(=O)[C@]12C[C@@H]([C@H](O)c3cnccn3)CC[C@@H]1COCN2 C15H21N3O4
C -2.535 0.427 -3.084
O -1.187 0.680 -2.675
C -1.064 1.201 -1.441
O -2.017 1.452 -0.747
C 0.421 1.393 -1.093
C 1.049 0.010 -0.932
C 0.464 -0.736 0.268
C 1.087 -2.136 0.354
O 0.890 -2.854 -0.849
C 0.515 -2.919 1.509
C 1.131 -3.000 2.757
N 0.595 -3.666 3.777
C -0.574 -4.263 3.536
C -1.187 -4.202 2.292
N -0.646 -3.532 1.274
C 0.669 0.078 1.547
C 0.085 1.485 1.430
C 0.634 2.192 0.199
C 0.152 3.622 0.019
O 0.800 4.222 -1.097
C 0.564 3.486 -2.266
N 1.105 2.140 -2.148
H -3.014 -0.264 -2.395
H -3.102 1.354 -3.109
H -2.463 -0.006 -4.075
H 0.919 -0.575 -1.841
H 2.121 0.164 -0.782
H -0.612 -0.884 0.115
H 2.166 -2.033 0.490
H 0.033 -3.287 -0.758
H 2.083 -2.515 2.931
H -1.027 -4.808 4.352
H -2.128 -4.704 2.108
H 0.220 -0.432 2.401
H 1.745 0.150 1.747
H -1.002 1.433 1.381
H 0.346 2.063 2.319
H 1.723 2.247 0.294
H -0.934 3.651 -0.117
H 0.412 4.229 0.884
H 1.075 3.998 -3.077
H -0.522 3.483 -2.469
H 1.009 1.655 -3.032

Rotational constants (GHz): 0.572, 0.163, 0.149

NC(=O)/C=C\C1CCC1, C7H11NO

20
NC(=O)/C=C\C1CCC1 C7H11NO
N 1.307 -2.288 -2.719
C 0.716 -1.330 -1.943
O 0.392 -0.249 -2.403
C 0.485 -1.757 -0.540
C 0.145 -0.941 0.467
C -0.080 0.525 0.425
C -1.538 1.026 0.618
C -0.970 2.207 1.432
C 0.298 1.361 1.671
H 1.747 -3.085 -2.303
H 1.588 -2.014 -3.643
H 0.607 -2.814 -0.333
H -0.002 -1.403 1.441
H 0.332 0.959 -0.482
H -2.110 1.232 -0.283
H -2.099 0.343 1.257
H -0.758 3.059 0.789
H -1.530 2.546 2.301
H 1.265 1.860 1.670
H 0.203 0.763 2.579

Rotational constants (GHz): 4.327, 0.806, 0.749

NCCOC(=O)/C=C\C1CC1, C8H13NO2

24
NCCOC(=O)/C=C\C1CC1 C8H13NO2
N -2.924 -2.623 -1.782
C -3.337 -1.225 -1.802
C -2.125 -0.334 -1.734
O -1.513 -0.566 -0.454
C -0.374 0.123 -0.235
O 0.091 0.890 -1.045
C 0.167 -0.206 1.095
C 1.317 0.272 1.593
C 2.271 1.184 0.960
C 2.996 2.164 1.859
C 3.735 0.998 1.297
H -2.467 -2.827 -0.903
H -3.727 -3.233 -1.846
H -4.022 -0.952 -0.991
H -3.844 -1.025 -2.746
H -2.392 0.719 -1.816
H -1.412 -0.583 -2.517
H -0.429 -0.885 1.686
H 1.591 -0.058 2.591
H 2.032 1.516 -0.036
H 2.747 2.148 2.909
H 3.191 3.143 1.449
H 3.989 0.189 1.966
H 4.441 1.172 0.500

Rotational constants (GHz): 3.906, 0.389, 0.374

C/N=C(\COC(C)=O)[N+](=O)[O-], C5H8N2O4

19
C/N=C(\COC(C)=O)[N+](=O)[O-] C5H8N2O4
C 2.416 -0.771 1.000
N 2.105 -0.200 -0.298
C 1.125 0.562 -0.440
C 0.098 1.105 0.513
O -1.214 0.761 0.060
C -1.580 -0.519 0.315
C -2.926 -0.814 -0.266
O -0.879 -1.289 0.917
N 0.924 1.085 -1.836
O 1.065 0.316 -2.764
O 0.627 2.270 -1.917
H 2.865 -1.745 0.834
H 3.161 -0.140 1.484
H 1.546 -0.883 1.645
H 0.131 2.189 0.508
H 0.271 0.717 1.511
H -3.298 -1.747 0.140
H -2.825 -0.900 -1.346
H -3.614 0.002 -0.060

Rotational constants (GHz): 1.398, 0.923, 0.690